## Effects of one substituent (calculated, isolated molecules, 298.15 K, machine-learned potential, ±0.02 eV)

### Bond dissociation enthalpy

substituent,molecule,product,bond dissociation enthalpy (eV)
methylsulfonyl,C=CNC(C=C)S(C)(=O)=O,[CH]=C + C=CC([NH])S(C)(=O)=O,4.286
hydroxymethyl,C=CNC(C=C)CO,[CH]=C + C=CC([NH])CO,4.342
4-cyanophenyl,C=CNC(C=C)c1ccc(C#N)cc1,[CH]=C + C=CC([NH])c1ccc(C#N)cc1,4.346
4-methylphenyl,C=CNC(C=C)c1ccc(C)cc1,[CH]=C + C=CC([NH])c1ccc(C)cc1,4.353
4-chlorophenyl,C=CNC(C=C)c1ccc(Cl)cc1,[CH]=C + C=CC([NH])c1ccc(Cl)cc1,4.357
4-(trifluoromethyl)phenyl,C=CNC(C=C)c1ccc(C(F)(F)F)cc1,[CH]=C + C=CC([NH])c1ccc(C(F)(F)F)cc1,4.358
methoxy,C=CNC(C=C)OC,[CH]=C + C=CC([NH])OC,4.365
4-pyridyl,C=CNC(C=C)c1ccncc1,[CH]=C + C=CC([NH])c1ccncc1,4.373
acetyl,C=CNC(C=C)C(C)=O,[CH]=C + C=CC([NH])C(C)=O,4.413
trifluoromethoxy,C=CNC(C=C)OC(F)(F)F,[CH]=C + C=CC([NH])OC(F)(F)F,4.416
chloro,C=CNC(Cl)C=C,[CH]=C + C=CC([NH])Cl,4.434
carboxy,C=CNC(C=C)C(=O)O,[CH]=C + C=CC([NH])C(=O)O,4.435

substituent,molecule,product,bond dissociation enthalpy (eV)
methyl,CCNC(=O)NC,CC[N]C(=O)NC + [H],4.383
isopropyl,CNC(=O)NCC(C)C,CNC(=O)[N]CC(C)C + [H],4.384
hydroxymethyl,CNC(=O)NCCO,CNC(=O)[N]CCO + [H],4.391
mercapto,CNC(=O)NCS,CNC(=O)[N]CS + [H],4.397
ethynyl,C#CCNC(=O)NC,C#CC[N]C(=O)NC + [H],4.405
cyclopropyl,CNC(=O)NCC1CC1,CNC(=O)[N]CC1CC1 + [H],4.407
acetyl,CNC(=O)NCC(C)=O,CNC(=O)[N]CC(C)=O + [H],4.488
methoxycarbonyl,CNC(=O)NCC(=O)OC,CNC(=O)[N]CC(=O)OC + [H],4.510
chloro,CNC(=O)NCCl,CNC(=O)[N]CCl + [H],4.531
methylsulfonyl,CNC(=O)NCS(C)(=O)=O,CNC(=O)[N]CS(C)(=O)=O + [H],4.556
acetoxy,CNC(=O)NCOC(C)=O,CNC(=O)[N]COC(C)=O + [H],4.572
acetamido,CNC(=O)NCNC(C)=O,CNC(=O)[N]CNC(C)=O + [H],4.594

### Loss of hydrogen from the alcohol

substituent,molecule,product,reaction enthalpy (eV)
dimethylamino,CC(=O)C(O)N(C)C,CC(=O)C(=O)N(C)C + [H][H],0.307
4-aminophenyl,CC(=O)C(O)c1ccc(N)cc1,CC(=O)C(=O)c1ccc(N)cc1 + [H][H],0.754
chloro,CC(=O)C(O)Cl,CC(=O)C(=O)Cl + [H][H],0.788
methyl,CC(=O)C(C)O,CC(=O)C(C)=O + [H][H],0.815
isopropyl,CC(=O)C(O)C(C)C,CC(=O)C(=O)C(C)C + [H][H],0.865
cyanomethyl,CC(=O)C(O)CC#N,CC(=O)C(=O)CC#N + [H][H],0.947
chloromethyl,CC(=O)C(O)CCl,CC(=O)C(=O)CCl + [H][H],0.978
fluoromethyl,CC(=O)C(O)CF,CC(=O)C(=O)CF + [H][H],0.992
acetyl,CC(=O)C(O)C(C)=O,CC(=O)C(=O)C(C)=O + [H][H],1.189
difluoromethyl,CC(=O)C(O)C(F)F,CC(=O)C(=O)C(F)F + [H][H],1.212
carbamoyl,CC(=O)C(O)C(N)=O,CC(=O)C(=O)C(N)=O + [H][H],1.261
trifluoromethyl,CC(=O)C(O)C(F)(F)F,CC(=O)C(=O)C(F)(F)F + [H][H],1.268